**Bond lengths and angles, computed (gas phase, atoms numbered as in the SMILES, hydrogens last)**

**C#CCC(O)(O)[S@@](C)=O**

| bond | length (Å) |
| --- | --- |
| C1#C2 | 1.204 |
| C2-C3 | 1.460 |
| C3-C4 | 1.516 |
| C4-O5 | 1.392 |
| C4-O6 | 1.375 |
| C4-S7 | 1.882 |
| S7-C8 | 1.793 |
| S7=O9 | 1.502 |
| C1-H10 | 1.062 |
| C3-H11 | 1.088 |
| C3-H12 | 1.090 |
| O5-H13 | 0.964 |
| O6-H14 | 0.981 |
| C8-H15 | 1.087 |
| C8-H16 | 1.088 |
| C8-H17 | 1.088 |

| angle | value (degrees) |
| --- | --- |
| C1-C2-C3 | 177.9 |
| C2-C3-C4 | 112.8 |
| C3-C4-O5 | 108.3 |
| C3-C4-O6 | 110.2 |
| C3-C4-S7 | 114.6 |
| O5-C4-O6 | 113.3 |
| O5-C4-S7 | 105.4 |
| O6-C4-S7 | 105.2 |
| C4-S7-C8 | 98.6 |
| C4-S7-O9 | 98.6 |
| C8-S7-O9 | 105.8 |

**O=C(Oc1cocn1)[C@@]12CC[C@@H]1CCCO2**

| bond | length (Å) |
| --- | --- |
| O1=C2 | 1.203 |
| C2-O3 | 1.352 |
| O3-C4 | 1.363 |
| C4:C5 | 1.355 |
| C5:O6 | 1.373 |
| O6:C7 | 1.343 |
| C7:N8 | 1.290 |
| C2-C9 | 1.514 |
| C9-C10 | 1.541 |
| C10-C11 | 1.544 |
| C11-C12 | 1.545 |
| C12-C13 | 1.516 |
| C13-C14 | 1.525 |
| C14-C15 | 1.515 |
| C15-O16 | 1.426 |
| N8:C4 | 1.376 |
| C12-C9 | 1.558 |
| O16-C9 | 1.402 |
| C5-H17 | 1.068 |
| C7-H18 | 1.075 |
| C10-H19 | 1.087 |
| C10-H20 | 1.087 |
| C11-H21 | 1.087 |
| C11-H22 | 1.088 |
| C12-H23 | 1.089 |
| C13-H24 | 1.094 |
| C13-H25 | 1.092 |
| C14-H26 | 1.091 |
| C14-H27 | 1.091 |
| C15-H28 | 1.087 |
| C15-H29 | 1.095 |

| angle | value (degrees) |
| --- | --- |
| O1-C2-O3 | 123.7 |
| O1-C2-C9 | 123.4 |
| O3-C2-C9 | 112.9 |
| C2-O3-C4 | 118.5 |
| O3-C4-C5 | 133.2 |
| O3-C4-N8 | 116.2 |
| C5-C4-N8 | 110.6 |
| C4-C5-O6 | 106.2 |
| C5-O6-C7 | 104.7 |
| O6-C7-N8 | 115.1 |
| C7-N8-C4 | 103.4 |
| C2-C9-C10 | 115.8 |
| C2-C9-C12 | 115.1 |
| C2-C9-O16 | 113.9 |

**c1ccc(CCCc2ccc3ccccc3n2)cc1**

| bond | length (Å) |
| --- | --- |
| C1:C2 | 1.392 |
| C2:C3 | 1.389 |
| C3:C4 | 1.397 |
| C4-C5 | 1.508 |
| C5-C6 | 1.535 |
| C6-C7 | 1.532 |
| C7-C8 | 1.503 |
| C8:C9 | 1.422 |
| C9:C10 | 1.363 |
| C10:C11 | 1.416 |
| C11:C12 | 1.414 |
| C12:C13 | 1.372 |
| C13:C14 | 1.412 |
| C14:C15 | 1.373 |
| C15:C16 | 1.414 |
| C16:N17 | 1.367 |
| C4:C18 | 1.393 |
| C18:C19 | 1.391 |
| C19:C1 | 1.390 |
| N17:C8 | 1.314 |
| C16:C11 | 1.414 |
| C1-H20 | 1.081 |
| C2-H21 | 1.081 |
| C3-H22 | 1.084 |
| C5-H23 | 1.092 |
| C5-H24 | 1.092 |
| C6-H25 | 1.093 |
| C6-H26 | 1.091 |
| C7-H27 | 1.089 |
| C7-H28 | 1.093 |
| C9-H29 | 1.081 |
| C10-H30 | 1.082 |
| C12-H31 | 1.082 |
| C13-H32 | 1.081 |
| C14-H33 | 1.081 |
| C15-H34 | 1.081 |
| C18-H35 | 1.082 |
| C19-H36 | 1.082 |

| angle | value (degrees) |
| --- | --- |
| C2-C1-C19 | 119.5 |
| C1-C2-C3 | 120.1 |
| C2-C3-C4 | 120.9 |
| C3-C4-C5 | 120.1 |
| C3-C4-C18 | 118.4 |
| C5-C4-C18 | 121.5 |
| C4-C5-C6 | 114.0 |
| C5-C6-C7 | 114.3 |
| C6-C7-C8 | 114.1 |
| C7-C8-C9 | 119.7 |
| C7-C8-N17 | 117.4 |
| C9-C8-N17 | 122.9 |
| C8-C9-C10 | 119.5 |
| C9-C10-C11 | 119.1 |

**COc1cccc(C(=O)OCSC)c1**

| bond | length (Å) |
| --- | --- |
| C1-O2 | 1.416 |
| O2-C3 | 1.357 |
| C3:C4 | 1.398 |
| C4:C5 | 1.384 |
| C5:C6 | 1.393 |
| C6:C7 | 1.389 |
| C7-C8 | 1.486 |
| C8=O9 | 1.207 |
| C8-O10 | 1.347 |
| O10-C11 | 1.434 |
| C11-S12 | 1.787 |
| S12-C13 | 1.803 |
| C7:C14 | 1.398 |
| C14:C3 | 1.388 |
| C1-H15 | 1.084 |
| C1-H16 | 1.091 |
| C1-H17 | 1.091 |
| C4-H18 | 1.080 |
| C5-H19 | 1.081 |
| C6-H20 | 1.078 |
| C11-H21 | 1.085 |
| C11-H22 | 1.086 |
| C13-H23 | 1.087 |
| C13-H24 | 1.087 |
| C13-H25 | 1.086 |
| C14-H26 | 1.078 |

| angle | value (degrees) |
| --- | --- |
| C1-O2-C3 | 116.8 |
| O2-C3-C4 | 115.7 |
| O2-C3-C14 | 124.4 |
| C4-C3-C14 | 119.9 |
| C3-C4-C5 | 120.1 |
| C4-C5-C6 | 120.6 |
| C5-C6-C7 | 118.9 |
| C6-C7-C8 | 122.0 |
| C6-C7-C14 | 121.1 |
| C8-C7-C14 | 116.8 |
| C7-C8-O9 | 124.1 |
| C7-C8-O10 | 112.1 |
| O9-C8-O10 | 123.8 |
| C8-O10-C11 | 116.3 |

**C#C/C=C/[C@@H](C=O)CC(C)=O**

| bond | length (Å) |
| --- | --- |
| C1#C2 | 1.207 |
| C2-C3 | 1.425 |
| C3=C4 | 1.340 |
| C4-C5 | 1.499 |
| C5-C6 | 1.519 |
| C6=O7 | 1.206 |
| C5-C8 | 1.519 |
| C8-C9 | 1.517 |
| C9-C10 | 1.502 |
| C9=O11 | 1.211 |
| C1-H12 | 1.062 |
| C3-H13 | 1.084 |
| C4-H14 | 1.085 |
| C5-H15 | 1.092 |
| C6-H16 | 1.103 |
| C8-H17 | 1.093 |
| C8-H18 | 1.090 |
| C10-H19 | 1.085 |
| C10-H20 | 1.090 |
| C10-H21 | 1.091 |

| angle | value (degrees) |
| --- | --- |
| C1-C2-C3 | 178.8 |
| C2-C3-C4 | 123.3 |
| C3-C4-C5 | 123.6 |
| C4-C5-C6 | 108.0 |
| C4-C5-C8 | 112.5 |
| C6-C5-C8 | 110.2 |
| C5-C6-O7 | 123.8 |
| C5-C8-C9 | 111.9 |
| C8-C9-C10 | 116.4 |
| C8-C9-O11 | 121.2 |
| C10-C9-O11 | 122.4 |

**CO[C@@H](Cl)CCB(O)O**

| bond | length (Å) |
| --- | --- |
| C1-O2 | 1.418 |
| O2-C3 | 1.373 |
| C3-Cl4 | 1.835 |
| C3-C5 | 1.511 |
| C5-C6 | 1.530 |
| C6-B7 | 1.578 |
| B7-O8 | 1.368 |
| B7-O9 | 1.364 |
| C1-H10 | 1.090 |
| C1-H11 | 1.092 |
| C1-H12 | 1.085 |
| C3-H13 | 1.091 |
| C5-H14 | 1.092 |
| C5-H15 | 1.089 |
| C6-H16 | 1.092 |
| C6-H17 | 1.093 |
| O8-H18 | 0.957 |
| O9-H19 | 0.959 |

| angle | value (degrees) |
| --- | --- |
| C1-O2-C3 | 114.5 |
| O2-C3-Cl4 | 110.5 |
| O2-C3-C5 | 109.1 |
| Cl4-C3-C5 | 109.8 |
| C3-C5-C6 | 112.7 |
| C5-C6-B7 | 113.5 |
| C6-B7-O8 | 124.3 |
| C6-B7-O9 | 118.0 |
| O8-B7-O9 | 117.5 |